Computed torsional energies (gas phase, the rest relaxed at each angle, atoms numbered as in the SMILES, hydrogens last, from a machine-learned potential, ±0.4 kJ/mol)

**C=C(C)C1=CCC1**

C1-C2-C4-C5 angle (degrees): energy (kJ/mol)
-150: 6
-120: 21
-90: 24
-60: 17
-30: 13
0: 13
30: 13
60: 17
90: 24
120: 21
150: 6
180: 0

**C=Cc1cccc(S(C)(=O)=O)c1**

C6-C7-S8-C9 angle (degrees): energy (kJ/mol)
-150: 13
-120: 4
-90: 0
-60: 4
-30: 13
0: 17
30: 13
60: 4
90: 0
120: 4
150: 13
180: 17

**CSC[S@@](C)=O**

C1-S2-C3-S4 angle (degrees): energy (kJ/mol)
-150: 17
-120: 15
-90: 8
-60: 8
-30: 15
0: 20
30: 13
60: 3
90: 1
120: 13
150: 17
180: 17

**C1=C[C@@H](c2ccco2)CCC1**

C2-C3-C4-C5 angle (degrees): energy (kJ/mol)
-150: 5
-120: 1
-90: 4
-60: 10
-30: 6
0: 1
30: 1
60: 5
90: 3
120: 1
150: 5
180: 10